Geometry of C=CC[C@@H]1CC[C@H](C#N)[C@H](C)C1, C11H17N (computed, isolated molecules, Å, at the energy minimum)

29
C=CC[C@@H]1CC[C@H](C#N)[C@H](C)C1 C11H17N
C 1.5255 -3.2342 -1.5503
C 0.8833 -2.1693 -2.0276
C 1.2558 -0.7489 -1.7421
C 0.1460 0.0345 -1.0371
C 0.5124 1.5120 -0.9280
C -0.5667 2.3105 -0.2081
C -0.8593 1.7289 1.1812
C 0.3085 1.9048 2.0549
N 1.2436 2.0296 2.7244
C -1.2403 0.2411 1.0811
C -1.5411 -0.3641 2.4432
C -0.1552 -0.5386 0.3452
H 1.2079 -4.2387 -1.7901
H 2.3910 -3.1243 -0.9098
H 0.0175 -2.3195 -2.6659
H 1.4905 -0.2419 -2.6828
H 2.1605 -0.7215 -1.1290
H -0.7655 -0.0445 -1.6439
H 0.6769 1.9293 -1.9231
H 1.4576 1.6059 -0.3839
H -1.4964 2.2735 -0.7809
H -0.2790 3.3580 -0.1198
H -1.6830 2.2771 1.6432
H -2.1514 0.2147 0.4740
H -2.3181 0.1953 2.9651
H -1.8788 -1.3941 2.3350
H -0.6480 -0.3666 3.0691
H -0.4566 -1.5841 0.2609
H 0.7625 -0.5249 0.9451

Rotational constants (GHz): 1.446, 0.574, 0.514